Molecules relaxed and distorted: calculated positions (Å); atoms in the order of the SMILES, hydrogens last

O[C@@H](Cc1ccccc1)[C@@H](O)c1cccs1:

Relaxed:
{"atoms": ["O", "C", "C", "C", "C", "C", "C", "C", "C", "C", "O", "C", "C", "C", "C", "S", "H", "H", "H", "H", "H", "H", "H", "H", "H", "H", "H", "H", "H", "H"],
 "positions": [[-0.126, 1.759, 2.397], [-0.539, 0.518, 1.856], [-1.437, 0.791, 0.653], [-0.73, 1.308, -0.572], [-0.729, 0.558, -1.748], [-0.072, 1.011, -2.888], [0.601, 2.227, -2.865], [0.6, 2.989, -1.7], [-0.063, 2.536, -0.564], [0.687, -0.325, 1.524], [1.414, -0.394, 2.754], [0.352, -1.678, 0.993], [0.703, -2.202, -0.222], [0.2, -3.516, -0.427], [-0.522, -3.964, 0.641], [-0.595, -2.8, 1.895], [0.557, 1.56, 3.045], [-1.123, -0.035, 2.602], [-1.96, -0.133, 0.403], [-2.189, 1.508, 0.986], [-1.247, -0.392, -1.769], [-0.087, 0.416, -3.791], [1.114, 2.581, -3.747], [1.115, 3.938, -1.675], [-0.057, 3.127, 0.341], [1.276, 0.203, 0.768], [2.205, -0.917, 2.608], [1.289, -1.652, -0.944], [0.371, -4.1, -1.318], [-1.004, -4.92, 0.764]]}

555 meV higher:
{"atoms": ["O", "C", "C", "C", "C", "C", "C", "C", "C", "C", "O", "C", "C", "C", "C", "S", "H", "H", "H", "H", "H", "H", "H", "H", "H", "H", "H", "H", "H", "H"],
 "positions": [[-0.096, 1.768, 2.415], [-0.562, 0.498, 1.859], [-1.427, 0.79, 0.62], [-0.708, 1.297, -0.567], [-0.734, 0.606, -1.757], [-0.102, 0.995, -2.882], [0.637, 2.223, -2.867], [0.608, 2.95, -1.684], [-0.043, 2.528, -0.549], [0.689, -0.347, 1.527], [1.423, -0.389, 2.75], [0.339, -1.677, 1.005], [0.668, -2.201, -0.237], [0.205, -3.519, -0.424], [-0.519, -3.924, 0.642], [-0.585, -2.798, 1.868], [0.555, 1.562, 3.03], [-1.106, -0.035, 2.605], [-1.965, -0.128, 0.38], [-2.218, 1.498, 0.995], [-1.249, -0.407, -1.761], [-0.07, 0.417, -3.775], [1.103, 2.59, -3.738], [1.103, 3.951, -1.679], [-0.057, 3.147, 0.343], [1.236, 0.18, 0.759], [2.178, -0.918, 2.605], [1.279, -1.627, -0.956], [0.374, -4.114, -1.338], [-1.004, -4.93, 0.739]]}

OB(O)c1cccc([SiH3])c1:

4368 meV higher:
{"atoms": ["O", "B", "O", "C", "C", "C", "C", "C", "Si", "C", "H", "H", "H", "H", "H", "H", "H", "H", "H"],
 "positions": [[-3.621, 0.152, 0.696], [-2.277, 0.752, 0.522], [-2.072, 2.292, 0.349], [-1.053, -0.028, 0.179], [-1.106, -1.486, 0.218], [0.183, -2.255, 0.302], [1.326, -1.689, -0.181], [1.37, -0.268, -0.377], [2.982, 0.532, -0.585], [0.079, 0.612, -0.027], [-4.259, 0.903, 0.875], [-2.825, 2.851, 0.562], [-1.955, -1.979, 0.623], [0.126, -3.351, 0.238], [2.073, -2.19, -0.254], [3.079, 0.919, -2.025], [4.213, -0.33, -0.443], [3.106, 1.853, 0.038], [0.477, 1.802, -0.343]]}

Relaxed:
{"atoms": ["O", "B", "O", "C", "C", "C", "C", "C", "Si", "C", "H", "H", "H", "H", "H", "H", "H", "H", "H"],
 "positions": [[-3.441, 0.261, 0.675], [-2.258, 0.894, 0.413], [-2.123, 2.252, 0.321], [-0.987, 0.015, 0.206], [-1.055, -1.379, 0.306], [0.08, -2.16, 0.13], [1.3, -1.556, -0.154], [1.406, -0.165, -0.27], [3.03, 0.642, -0.691], [0.25, 0.6, -0.081], [-4.195, 0.836, 0.8], [-2.927, 2.754, 0.456], [-2.005, -1.847, 0.528], [0.017, -3.236, 0.216], [2.179, -2.175, -0.281], [3.109, 0.963, -2.13], [4.135, -0.279, -0.356], [3.183, 1.899, 0.067], [0.303, 1.68, -0.154]]}

CC(=O)Nc1cccc(/C=C\C#N)c1:

Relaxed:
{"atoms": ["C", "C", "O", "N", "C", "C", "C", "C", "C", "C", "C", "C", "N", "C", "H", "H", "H", "H", "H", "H", "H", "H", "H", "H"],
 "positions": [[-3.067, -0.884, -2.632], [-1.632, -0.435, -2.495], [-0.915, -0.251, -3.459], [-1.219, -0.286, -1.196], [0.054, 0.054, -0.714], [1.133, 0.369, -1.545], [2.353, 0.694, -0.965], [2.513, 0.712, 0.411], [1.436, 0.4, 1.25], [1.676, 0.435, 2.691], [0.847, 0.193, 3.724], [-0.528, -0.168, 3.619], [-1.648, -0.46, 3.558], [0.21, 0.073, 0.67], [-3.089, -1.972, -2.681], [-3.691, -0.562, -1.801], [-3.463, -0.492, -3.563], [-1.909, -0.469, -0.488], [1.006, 0.353, -2.613], [3.189, 0.936, -1.606], [3.471, 0.966, 0.846], [2.69, 0.702, 2.965], [1.224, 0.271, 4.733], [-0.64, -0.176, 1.289]]}

383 meV higher:
{"atoms": ["C", "C", "O", "N", "C", "C", "C", "C", "C", "C", "C", "C", "N", "C", "H", "H", "H", "H", "H", "H", "H", "H", "H", "H"],
 "positions": [[-3.076, -0.876, -2.63], [-1.64, -0.445, -2.493], [-0.928, -0.271, -3.424], [-1.202, -0.331, -1.185], [0.061, 0.057, -0.721], [1.136, 0.369, -1.507], [2.367, 0.708, -0.972], [2.532, 0.656, 0.43], [1.453, 0.38, 1.281], [1.649, 0.433, 2.677], [0.84, 0.194, 3.723], [-0.529, -0.176, 3.599], [-1.656, -0.482, 3.582], [0.21, 0.084, 0.636], [-3.078, -1.979, -2.684], [-3.686, -0.552, -1.802], [-3.49, -0.489, -3.561], [-1.889, -0.486, -0.469], [0.976, 0.315, -2.646], [3.214, 0.902, -1.604], [3.475, 0.946, 0.869], [2.694, 0.7, 2.99], [1.267, 0.288, 4.679], [-0.627, -0.168, 1.268]]}

CC(C)(C)[C@@H](N)Cc1ccc([N+](=O)[O-])cc1:

Relaxed:
{"atoms": ["C", "C", "C", "C", "C", "N", "C", "C", "C", "C", "C", "N", "O", "O", "C", "C", "H", "H", "H", "H", "H", "H", "H", "H", "H", "H", "H", "H", "H", "H", "H", "H", "H", "H"],
 "positions": [[2.695, -1.364, -1.077], [2.001, -1.499, 0.279], [1.828, -2.991, 0.574], [2.869, -0.876, 1.368], [0.604, -0.842, 0.214], [-0.141, -1.095, 1.448], [0.655, 0.674, 0.004], [-0.71, 1.251, -0.245], [-1.381, 1.971, 0.745], [-2.66, 2.47, 0.529], [-3.259, 2.238, -0.697], [-4.613, 2.751, -0.933], [-5.148, 3.378, -0.03], [-5.125, 2.521, -2.019], [-2.624, 1.532, -1.708], [-1.349, 1.044, -1.471], [2.07, -1.757, -1.881], [3.628, -1.929, -1.073], [2.943, -0.329, -1.309], [1.447, -3.16, 1.581], [2.79, -3.499, 0.501], [1.148, -3.458, -0.142], [2.354, -0.893, 2.326], [3.129, 0.158, 1.133], [3.802, -1.433, 1.465], [0.102, -1.279, -0.662], [-0.376, -2.075, 1.527], [-1.02, -0.593, 1.428], [1.297, 0.902, -0.847], [1.09, 1.136, 0.89], [-0.895, 2.143, 1.696], [-3.188, 3.027, 1.286], [-3.127, 1.379, -2.65], [-0.837, 0.493, -2.251]]}

1647 meV higher:
{"atoms": ["C", "C", "C", "C", "C", "N", "C", "C", "C", "C", "C", "N", "O", "O", "C", "C", "H", "H", "H", "H", "H", "H", "H", "H", "H", "H", "H", "H", "H", "H", "H", "H", "H", "H"],
 "positions": [[2.752, -1.292, -1.054], [2.016, -1.526, 0.301], [1.869, -2.993, 0.677], [2.886, -0.865, 1.348], [0.637, -0.808, 0.167], [-0.152, -1.102, 1.467], [0.649, 0.679, 0.026], [-0.72, 1.234, -0.188], [-1.423, 1.96, 0.723], [-2.67, 2.469, 0.489], [-3.26, 2.261, -0.703], [-4.607, 2.772, -0.861], [-5.236, 3.421, -0.048], [-5.091, 2.507, -1.94], [-2.568, 1.518, -1.741], [-1.315, 1.083, -1.457], [2.053, -1.775, -1.857], [3.562, -1.953, -1.123], [2.898, -0.327, -1.321], [1.385, -3.046, 1.567], [2.84, -3.495, 0.528], [1.157, -3.49, -0.1], [2.417, -0.882, 2.308], [3.1, 0.223, 1.106], [3.754, -1.431, 1.449], [0.09, -1.283, -0.624], [-0.386, -2.067, 1.589], [-1.049, -0.636, 1.318], [1.185, 0.954, -0.871], [1.05, 1.086, 0.917], [-0.931, 2.202, 1.759], [-3.209, 3.035, 1.241], [-3.178, 1.443, -2.661], [-0.85, 0.479, -2.23]]}

N=C(CCC(=O)O)OC[N+](=O)[O-]:

437 meV higher:
{"atoms": ["N", "C", "C", "C", "C", "O", "O", "O", "C", "N", "O", "O", "H", "H", "H", "H", "H", "H", "H", "H"],
 "positions": [[0.592, -2.029, 0.491], [0.154, -0.881, 0.254], [0.515, 0.464, 0.895], [0.923, 1.464, -0.171], [1.325, 2.792, 0.41], [1.232, 3.018, 1.616], [1.725, 3.624, -0.508], [-0.888, -0.694, -0.633], [-1.378, -1.874, -1.193], [-2.342, -2.552, -0.231], [-2.756, -3.632, -0.635], [-2.573, -2.026, 0.881], [1.285, -2.015, 1.157], [-0.338, 0.829, 1.408], [1.263, 0.286, 1.583], [1.833, 1.11, -0.757], [0.135, 1.62, -0.959], [1.923, 4.472, -0.036], [-2.026, -1.579, -2.025], [-0.644, -2.594, -1.451]]}

Relaxed:
{"atoms": ["N", "C", "C", "C", "C", "O", "O", "O", "C", "N", "O", "O", "H", "H", "H", "H", "H", "H", "H", "H"],
 "positions": [[0.585, -2.012, 0.484], [0.123, -0.858, 0.261], [0.502, 0.459, 0.861], [0.945, 1.46, -0.197], [1.305, 2.784, 0.417], [1.232, 3.058, 1.585], [1.731, 3.659, -0.515], [-0.886, -0.694, -0.65], [-1.396, -1.858, -1.193], [-2.321, -2.557, -0.22], [-2.752, -3.626, -0.618], [-2.579, -2.019, 0.835], [1.325, -1.975, 1.174], [-0.363, 0.853, 1.394], [1.292, 0.303, 1.591], [1.813, 1.099, -0.751], [0.159, 1.631, -0.931], [1.933, 4.479, -0.048], [-2.014, -1.595, -2.043], [-0.635, -2.591, -1.436]]}

C=CC[C@@H](O)/C=C\c1ccc(C)cc1:

Relaxed:
{"atoms": ["C", "C", "C", "C", "O", "C", "C", "C", "C", "C", "C", "C", "C", "C", "H", "H", "H", "H", "H", "H", "H", "H", "H", "H", "H", "H", "H", "H", "H", "H"],
 "positions": [[0.945, 2.362, 4.236], [0.087, 2.079, 3.254], [-0.554, 0.743, 3.057], [0.07, 0.002, 1.872], [1.451, -0.255, 2.12], [-0.616, -1.31, 1.65], [-0.907, -1.85, 0.46], [-0.547, -1.32, -0.865], [0.689, -0.712, -1.114], [0.992, -0.226, -2.378], [0.083, -0.33, -3.433], [0.423, 0.214, -4.791], [-1.137, -0.955, -3.187], [-1.444, -1.451, -1.927], [1.407, 3.335, 4.318], [1.19, 1.627, 4.992], [-0.138, 2.839, 2.514], [-0.432, 0.128, 3.952], [-1.623, 0.859, 2.865], [-0.033, 0.62, 0.974], [1.828, 0.551, 2.489], [-0.924, -1.839, 2.545], [-1.481, -2.771, 0.453], [1.419, -0.647, -0.319], [1.957, 0.232, -2.554], [-0.325, -0.072, -5.528], [1.392, -0.154, -5.129], [0.476, 1.303, -4.772], [-1.853, -1.061, -3.992], [-2.396, -1.939, -1.757]]}

746 meV higher:
{"atoms": ["C", "C", "C", "C", "O", "C", "C", "C", "C", "C", "C", "C", "C", "C", "H", "H", "H", "H", "H", "H", "H", "H", "H", "H", "H", "H", "H", "H", "H", "H"],
 "positions": [[0.91, 2.356, 4.205], [0.091, 2.057, 3.26], [-0.597, 0.787, 3.026], [0.055, -0.018, 1.896], [1.434, -0.265, 2.103], [-0.584, -1.318, 1.636], [-0.939, -1.904, 0.461], [-0.566, -1.348, -0.863], [0.684, -0.719, -1.127], [1.015, -0.196, -2.368], [0.097, -0.373, -3.462], [0.432, 0.21, -4.818], [-1.159, -0.918, -3.2], [-1.444, -1.47, -1.911], [1.399, 3.324, 4.29], [1.184, 1.618, 5.003], [-0.115, 2.875, 2.507], [-0.479, 0.077, 3.993], [-1.644, 0.877, 2.832], [-0.049, 0.639, 0.971], [1.836, 0.546, 2.492], [-0.899, -1.831, 2.568], [-1.497, -2.76, 0.446], [1.396, -0.657, -0.314], [1.967, 0.246, -2.554], [-0.321, -0.066, -5.497], [1.379, -0.176, -5.149], [0.523, 1.286, -4.799], [-1.876, -1.039, -4.0], [-2.381, -1.968, -1.758]]}